Distorted molecules: calculated forces (eV/Å, ±0.009) and positions (Å); atoms in the order of the SMILES, hydrogens last

**N#CCC[C@@H](CC=O)c1ccc(C(F)(F)F)cc1**

Energy above the relaxed shape: 0.404 eV

N1: force (0.006, -0.002, 0.003); at (3.961, 2.390, 2.481)
C2: force (-0.013, 0.000, -0.013); at (3.245, 1.594, 2.045)
C3: force (0.012, -0.006, 0.019); at (2.301, 0.611, 1.515)
C4: force (0.008, 0.038, 0.015); at (0.893, 0.840, 2.067)
C5: force (0.001, -0.026, 0.004); at (-0.103, -0.203, 1.561)
C6: force (0.015, -0.003, -0.008); at (-1.477, 0.040, 2.180)
C7: force (-0.041, 0.028, 0.012); at (-2.413, -1.132, 2.050)
O8: force (0.015, -0.027, -0.008); at (-2.078, -2.225, 1.666)
C9: force (0.004, 0.022, -0.019); at (-0.187, -0.233, 0.051)
C10: force (-0.062, 0.080, -0.080); at (-0.006, -1.427, -0.646)
C11: force (0.069, -0.178, -0.140); at (-0.081, -1.461, -2.033)
C12: force (0.190, 1.056, 1.092); at (-0.341, -0.293, -2.738)
C13: force (-1.425, -4.758, -2.423); at (-0.332, -0.195, -4.189)
F14: force (0.560, 1.608, 0.957); at (-0.785, -1.493, -4.712)
F15: force (-0.046, 1.218, 0.126); at (-1.188, 0.625, -4.732)
F16: force (0.759, 0.892, 0.065); at (0.841, -0.087, -4.760)
C17: force (-0.012, -0.064, 0.429); at (-0.525, 0.907, -2.060)
C18: force (-0.049, 0.082, 0.032); at (-0.450, 0.931, -0.674)
H19: force (-0.006, 0.004, 0.000); at (2.656, -0.386, 1.777)
H20: force (0.003, 0.000, -0.013); at (2.303, 0.680, 0.427)
H21: force (-0.003, 0.001, -0.012); at (0.927, 0.801, 3.157)
H22: force (0.005, -0.014, 0.006); at (0.562, 1.846, 1.799)
H23: force (-0.004, 0.004, -0.001); at (0.236, -1.189, 1.889)
H24: force (-0.001, -0.003, 0.005); at (-1.389, 0.250, 3.251)
H25: force (-0.008, 0.008, -0.001); at (-1.961, 0.918, 1.744)
H26: force (0.017, -0.002, -0.004); at (-3.458, -0.942, 2.354)
H27: force (-0.004, -0.011, -0.018); at (0.170, -2.339, -0.094)
H28: force (0.004, 0.027, -0.039); at (0.051, -2.393, -2.561)
H29: force (0.008, 0.032, 0.002); at (-0.732, 1.813, -2.611)
H30: force (-0.002, -0.008, 0.011); at (-0.598, 1.871, -0.158)

**C=C[C@@H](S/C=C/C(=O)OC)c1ccccc1**

Energy above the relaxed shape: 9.067 eV

C1: force (2.017, -6.256, -9.881); at (-1.437, 2.041, 1.426)
C2: force (-1.771, 0.839, 0.665); at (-1.133, 0.653, 1.280)
C3: force (2.233, 9.526, 1.210); at (-1.045, -0.297, -0.077)
S4: force (-0.281, -3.654, -0.433); at (0.590, -0.868, -0.165)
C5: force (-1.857, 2.653, 0.854); at (1.529, 0.470, -0.151)
C6: force (3.768, 4.698, 0.376); at (2.803, 0.422, -0.274)
C7: force (4.551, -13.852, -2.197); at (3.554, 1.856, -0.172)
O8: force (-6.244, 12.246, 1.659); at (3.212, 2.881, -0.081)
O9: force (-2.224, -4.649, -0.070); at (4.913, 1.659, -0.382)
C10: force (5.815, 1.966, 7.214); at (5.610, 2.753, -0.340)
C11: force (-7.648, -7.993, -2.356); at (-2.006, -1.209, -0.182)
C12: force (16.196, 17.830, 2.669); at (-3.121, -1.412, -1.287)
C13: force (-11.644, -15.226, 1.833); at (-3.927, -2.208, -1.487)
C14: force (3.930, 3.782, 0.945); at (-4.030, -3.328, -0.439)
C15: force (-5.748, -0.900, -6.987); at (-3.042, -3.246, 0.683)
C16: force (3.528, 1.939, 4.563); at (-2.082, -2.327, 0.590)
H17: force (-0.412, -0.126, 3.498); at (-1.404, 2.518, 0.306)
H18: force (-0.461, 2.792, 5.108); at (-1.483, 2.317, 2.348)
H19: force (0.259, 0.521, -0.762); at (-1.149, 0.027, 2.207)
H20: force (0.754, -0.670, -0.014); at (-1.285, 0.511, -0.825)
H21: force (-0.349, -0.255, -0.382); at (1.129, 1.449, 0.126)
H22: force (1.272, -1.873, -0.454); at (3.424, -0.389, -0.346)
H23: force (-1.148, -0.405, -0.215); at (6.720, 2.519, -0.293)
H24: force (-1.175, 3.170, -3.168); at (5.576, 3.371, -1.110)
H25: force (-0.577, -1.181, -3.594); at (5.594, 3.338, 0.850)
H26: force (-0.615, -1.387, 0.314); at (-2.989, -0.463, -1.923)
H27: force (-1.163, 0.043, -1.632); at (-4.685, -2.172, -2.185)
H28: force (-1.345, -1.500, 0.051); at (-4.753, -4.055, -0.537)
H29: force (0.338, -2.344, 2.593); at (-3.044, -4.092, 1.221)
H30: force (0.005, 0.261, -1.406); at (-1.443, -2.390, 1.531)

**C#C[C@@H](C=C)N/C=C\CC(C)=O**

Energy above the relaxed shape: 1.273 eV

C1: force (0.059, -0.018, -0.025); at (0.433, -2.391, -1.894)
C2: force (-0.010, 0.098, -0.027); at (-0.473, -1.656, -1.593)
C3: force (0.086, 0.850, -0.243); at (-1.537, -0.715, -1.207)
C4: force (1.329, 6.342, -1.934); at (-2.686, -1.379, -0.496)
C5: force (-7.271, -6.254, 4.950); at (-2.587, -2.593, -0.299)
N6: force (0.048, 0.038, -0.042); at (-1.042, 0.379, -0.381)
C7: force (0.030, 0.031, 0.041); at (-0.181, 1.283, -0.979)
C8: force (-0.007, -0.009, -0.041); at (0.653, 2.113, -0.332)
C9: force (0.014, 0.014, 0.016); at (0.781, 2.128, 1.170)
C10: force (-0.025, 0.003, 0.004); at (1.452, 0.844, 1.611)
C11: force (0.016, -0.006, -0.031); at (2.954, 0.809, 1.580)
O12: force (0.008, -0.006, -0.001); at (0.791, -0.126, 1.930)
H13: force (-0.008, 0.004, 0.004); at (1.232, -3.038, -2.159)
H14: force (0.055, 0.037, -0.036); at (-1.928, -0.261, -2.123)
H15: force (-0.037, -0.356, 0.086); at (-3.480, -0.699, -0.214)
H16: force (2.818, -1.921, -1.037); at (-1.965, -3.357, -0.464)
H17: force (2.913, 1.157, -1.710); at (-3.619, -3.070, 0.320)
H18: force (0.000, 0.002, -0.013); at (-0.747, 0.068, 0.538)
H19: force (0.001, 0.002, -0.001); at (-0.252, 1.327, -2.059)
H20: force (-0.004, -0.003, 0.006); at (1.244, 2.800, -0.917)
H21: force (-0.005, -0.001, -0.002); at (1.368, 2.988, 1.488)
H22: force (-0.004, -0.005, 0.005); at (-0.202, 2.176, 1.644)
H23: force (0.002, 0.005, 0.005); at (3.341, 1.445, 2.378)
H24: force (0.003, 0.004, 0.004); at (3.309, -0.207, 1.719)
H25: force (-0.009, -0.007, 0.022); at (3.318, 1.212, 0.635)

**NCC[C@@H](F)Cl**

Energy above the relaxed shape: 0.082 eV

N1: force (-0.128, -0.532, 0.472); at (1.520, 0.539, 0.542)
C2: force (-0.577, 1.295, 0.246); at (0.443, 0.891, -0.344)
C3: force (-0.983, -0.159, -0.211); at (-0.384, -0.316, -0.674)
C4: force (-0.133, 0.066, -0.444); at (-1.070, -0.862, 0.559)
F5: force (0.441, 0.055, 0.031); at (-1.993, 0.033, 1.043)
Cl6: force (-0.266, -0.534, -0.192); at (-1.949, -2.333, 0.179)
H7: force (0.339, -0.326, -0.330); at (2.232, 0.014, 0.078)
H8: force (0.303, 0.661, 0.327); at (1.960, 1.342, 0.925)
H9: force (0.073, 0.041, -0.255); at (0.774, 1.363, -1.267)
H10: force (0.413, -0.760, -0.424); at (-0.184, 1.664, 0.175)
H11: force (-0.074, 0.155, -0.009); at (0.233, -1.119, -1.090)
H12: force (0.482, -0.187, 0.276); at (-1.178, -0.059, -1.405)
H13: force (0.112, 0.228, 0.514); at (-0.358, -1.134, 1.315)